Conformers, computed (isolated molecules, atoms numbered as in the SMILES, hydrogens last, machine-learned potential, ±0.004 eV)

NS(=O)(=O)Cc1nn[nH]n1:

{"conformer": "1", "shape": "H11-N1-S2-O3 40°; N1-S2-C5-C6 -65°; S2-C5-C6-N7 57°", "delta_e_ev": 0.000}
{"conformer": "2", "shape": "H11-N1-S2-O3 31°; N1-S2-C5-C6 71°; S2-C5-C6-N7 -50°", "delta_e_ev": 0.049}
{"conformer": "3", "shape": "H11-N1-S2-O3 56°; N1-S2-C5-C6 67°; S2-C5-C6-N7 121°", "delta_e_ev": 0.062}
{"conformer": "4", "shape": "H11-N1-S2-O3 -108°; N1-S2-C5-C6 71°; S2-C5-C6-N7 127°", "delta_e_ev": 0.087}
{"conformer": "5", "shape": "H11-N1-S2-O3 -131°; N1-S2-C5-C6 177°; S2-C5-C6-N7 -96°", "delta_e_ev": 0.116}

C=C(C)[C@@H]1O[C@H]1C:

{"conformer": "1", "shape": "C1-C2-C4-O5 -2°", "delta_e_ev": 0.000}
{"conformer": "2", "shape": "C1-C2-C4-O5 112°", "delta_e_ev": 0.063}

CC#C[C@@H]1NC(=O)[C@@H]1C(N)=O:

{"conformer": "1", "shape": "C6-C8-C9-N10 22°; C8-C9-N10-H18 175°; hydrogen bond N10-H···O7 2.19 Å", "delta_e_ev": 0.000}
{"conformer": "2", "shape": "C6-C8-C9-N10 134°; C8-C9-N10-H18 -171°", "delta_e_ev": 0.208}

CC#C[C@@H]1NC(=O)[C@H]1C(N)=O:

{"conformer": "1", "shape": "C6-C8-C9-N10 -49°; C8-C9-N10-H18 18°", "delta_e_ev": 0.000}
{"conformer": "2", "shape": "C6-C8-C9-N10 -48°; C8-C9-N10-H18 175°", "delta_e_ev": 0.000}
{"conformer": "3", "shape": "C6-C8-C9-N10 -48°; C8-C9-N10-H18 175°", "delta_e_ev": 0.000}

benzylcyclohexane (c1ccc(CC2CCCCC2)cc1):

{"conformer": "1", "shape": "C3-C4-C5-C6 -104°; C4-C5-C6-C7 -175°; C5 on C6 equatorial", "delta_e_ev": 0.000}
{"conformer": "2", "shape": "C3-C4-C5-C6 89°; C4-C5-C6-C7 63°; C5 on C6 equatorial", "delta_e_ev": 0.030}
{"conformer": "3", "shape": "C3-C4-C5-C6 105°; C4-C5-C6-C7 173°; C5 on C6 axial", "delta_e_ev": 0.066}
{"conformer": "4", "shape": "C3-C4-C5-C6 90°; C4-C5-C6-C7 -67°; C5 on C6 axial", "delta_e_ev": 0.222}

O=C(Cc1ccccc1)C(=O)c1cccs1:

{"conformer": "1", "shape": "O1-C2-C3-C4 107°; C2-C3-C4-C5 97°; O1-C2-C10-O11 148°; C2-C10-C12-C13 -4°", "delta_e_ev": 0.000}
{"conformer": "2", "shape": "O1-C2-C3-C4 6°; C2-C3-C4-C5 -79°; O1-C2-C10-O11 159°; C2-C10-C12-C13 -3°", "delta_e_ev": 0.066}
{"conformer": "3", "shape": "O1-C2-C3-C4 6°; C2-C3-C4-C5 95°; O1-C2-C10-O11 157°; C2-C10-C12-C13 -2°", "delta_e_ev": 0.067}
{"conformer": "4", "shape": "O1-C2-C3-C4 -8°; C2-C3-C4-C5 69°; O1-C2-C10-O11 155°; C2-C10-C12-C13 -3°", "delta_e_ev": 0.073}